Isomers of C9H19NSi, calculated (gas phase, 298.15 K, from a machine-learned potential, ±0.9 kJ/mol)

isomer	relative enthalpy (kJ/mol)
C[Si](C)(C)/C(=C/CN)C1CC1	1
C[Si](C)(C)/C(=C\CN)C1CC1	0